# Calculated acidities (gas phase, 298.15 K, ±0.02 eV)

## COC(=O)c1cc2cccc(S(C)(=O)=O)c2[nH]1

ion formed: atom; deprotonation enthalpy (eV)
- COC(=O)c1cc2cccc(S(C)(=O)=O)c2[n-]1: N; 14.502
- [CH2-]S(=O)(=O)c1cccc2cc(C(=O)OC)[nH]c12: C; 15.495

## COC(CCF)=NCS(C)(=O)=O

- COC(CCF)=N[CH-]S(C)(=O)=O: C; 15.666
- [CH2-]S(=O)(=O)CN=C(CCF)OC: C; 15.696

## COC(=O)CS(=O)(=O)NCSC

- COC(=O)CS(=O)(=O)[N-]CSC: N; 14.621
- COC(=O)[CH-]S(=O)(=O)NCSC: C; 14.641

## C#CCC=CC(=O)C[N+](=O)[O-]

- C#CCC=CC(=O)[CH-][N+](=O)[O-]: C; 14.307
- [C-]#CCC=CC(=O)C[N+](=O)[O-]: C; 15.890